Computed enthalpies of homolysis of NCOC(=O)NCO (isolated molecules, 298.15 K, machine-learned potential, ±0.02 eV):

| bond | radicals formed | enthalpy of homolysis (eV) |
| --- | --- | --- |
| C-N | [NH2] + [CH2]OC(=O)NCO | 3.936 |
| C-O | [CH2]N + [O]C(=O)NCO | 3.846 |
| C-O | NC[O] + O=[C]NCO | 4.345 |
| C-N | NCO[C]=O + [NH]CO | 4.409 |
| C-N | [NH]C(=O)OCN + [CH2]O | 4.211 |
| C-O | [CH2]NC(=O)OCN + [OH] | 3.972 |
| N-H | [NH]COC(=O)NCO + [H] | 4.475 |
| C-H | N[CH]OC(=O)NCO + [H] | 4.219 |
| N-H | NCOC(=O)[N]CO + [H] | 4.721 |
| C-H | NCOC(=O)N[CH]O + [H] | 4.255 |
| O-H | NCOC(=O)NC[O] + [H] | 4.646 |